# Electron affinities of radicals, calculated (gas phase, 298.15 K, from a machine-learned potential, ±1.9 kJ/mol)

radical,anion,electron affinity (kJ/mol)
CC(N)C[CH]C(N)=O,CC(N)C[CH-]C(N)=O,162
CC(N)CCC([NH])=O,CC(N)CCC([NH-])=O,285